Isomers (calculated, gas phase, 298.15 K)

**C14H22N2O2S (±0.3 kcal/mol)**

| isomer | enthalpy above the lowest of these (kcal/mol) |
| --- | --- |
| c1ncc(SCOC[C@H]2CCC[C@H]3CCOC[C@@H]32)[nH]1 | 0.0 |
| c1ncc(SCOC[C@H]2CCC[C@H]3CCOC[C@H]32)[nH]1 | 3.0 |
| c1ncc(SCOC[C@H]2CCC[C@@H]3CCOC[C@@H]32)[nH]1 | 11.4 |
| c1ncc(SCOC[C@H]2CCC[C@@H]3CCOC[C@H]32)[nH]1 | 14.0 |

**C11H12O2 (±0.6 kcal/mol)**

| isomer | enthalpy above the lowest of these (kcal/mol) |
| --- | --- |
| Cc1ccc([C@H]2COC(=O)C2)cc1 | 0.0 |
| CC/C=C/c1cccc(C(=O)O)c1 | 2.1 |
| CCOC(=O)/C=C/c1ccccc1 | 11.0 |
| CC(=O)OC/C=C/c1ccccc1 | 13.2 |
| O=C[C@H](O)/C=C/Cc1ccccc1 | 30.9 |

**C10H15NO (±0.2 kcal/mol)**

| isomer | enthalpy above the lowest of these (kcal/mol) |
| --- | --- |
| CC#CCN(C)/C=C/CC(C)=O | 0.0 |
| CC#CCN(C)/C=C\CC(C)=O | 3.2 |